Computed proton affinities (isolated molecules, 298.15 K, machine-learned potential, ±0.02 eV)

CC(=O)c1nc(C#N)c[nH]1

ion formed	atom	proton affinity (eV)
CC(=O)c1[nH]cc(C#N)[nH+]1	N	8.891
CC(=O)c1nc(C#[NH+])c[nH]1	N	8.365

ON1CC1C(F)F

ion formed	atom	proton affinity (eV)
O[NH+]1CC1C(F)F	N	8.743
[OH2+]N1CC1C(F)F	O	7.685